Relaxed molecules: computed positions (Å); atoms in the order of the SMILES, hydrogens last

## CC(C)(C)CCS

Bonds of each atom but hydrogen, with their lengths:
C1: C2 1.527, H8 1.091, H9 1.091, H10 1.092
C2: C1 1.527, C3 1.528, C4 1.527, C5 1.537
C3: C2 1.528, H11 1.091, H12 1.092, H13 1.090
C4: C2 1.527, H14 1.091, H15 1.092, H16 1.091
C5: C2 1.537, C6 1.521, H17 1.094, H18 1.093
C6: C5 1.521, S7 1.815, H19 1.089, H20 1.087
S7: C6 1.815, H21 1.338

Angles: C1–C2–C3 110°, C1–C2–C4 109°, C1–C2–C5 111°, C3–C2–C4 109°, C3–C2–C5 111°, C4–C2–C5 108°, C2–C5–C6 115°, C5–C6–S7 113°

21
CC(C)(C)CCS
C 1.271 1.053 0.375
C -0.160 0.612 0.076
C -0.956 0.538 1.378
C -0.812 1.641 -0.844
C -0.177 -0.742 -0.652
C 0.427 -1.906 0.118
S 0.338 -3.477 -0.786
H 1.277 2.058 0.799
H 1.760 0.391 1.091
H 1.872 1.070 -0.537
H -1.005 1.522 1.847
H -1.978 0.203 1.191
H -0.499 -0.144 2.095
H -1.840 1.361 -1.077
H -0.263 1.727 -1.784
H -0.827 2.625 -0.373
H 0.363 -0.631 -1.597
H -1.208 -0.995 -0.911
H -0.124 -2.098 1.037
H 1.463 -1.717 0.389
H 1.075 -3.092 -1.834

## CC(=O)OC(=O)CC#N

Bonds of each atom but hydrogen, with their lengths:
C1: C2 1.490, H10 1.086, H11 1.083, H12 1.089
C2: C1 1.490, O3 1.195, O4 1.381
O3: C2 1.195
O4: C2 1.381, C5 1.380
C5: O4 1.380, O6 1.188, C7 1.521
O6: C5 1.188
C7: C5 1.521, C8 1.459, H13 1.089, H14 1.086
C8: C7 1.459, N9 1.156
N9: C8 1.156

Angles: C1–C2–O3 128°, C1–C2–O4 110°, O3–C2–O4 122°, C2–O4–C5 119°, O4–C5–O6 120°, O4–C5–C7 117°, O6–C5–C7 123°, C5–C7–C8 113°, C7–C8–N9 178°

14
CC(=O)OC(=O)CC#N
C -0.433 2.206 -0.380
C 0.412 0.984 -0.265
O 1.132 0.514 -1.095
O 0.273 0.419 0.987
C 0.695 -0.880 1.182
O 1.285 -1.174 2.170
C 0.278 -1.900 0.133
C -0.981 -1.565 -0.524
N -1.978 -1.257 -1.021
H -0.298 2.837 0.494
H -0.177 2.740 -1.287
H -1.476 1.894 -0.413
H 1.066 -1.958 -0.616
H 0.199 -2.859 0.637

## CC/C=C\C=C/C(C)C

Bonds of each atom but hydrogen, with their lengths:
C1: C2 1.528, H10 1.090, H11 1.089, H12 1.091
C2: C1 1.528, C3 1.495, H13 1.088, H14 1.092
C3: C2 1.495, C4 1.344, H15 1.085
C4: C3 1.344, C5 1.455, H16 1.083
C5: C4 1.455, C6 1.342, H17 1.083
C6: C5 1.342, C7 1.499, H18 1.087
C7: C6 1.499, C8 1.528, C9 1.529, H19 1.090
C8: C7 1.528, H20 1.092, H21 1.090, H22 1.088
C9: C7 1.529, H23 1.091, H24 1.089, H25 1.092

Angles: C1–C2–C3 111°, C2–C3–C4 128°, C3–C4–C5 126°, C4–C5–C6 126°, C5–C6–C7 128°, C6–C7–C8 110°, C6–C7–C9 110°, C8–C7–C9 110°

25
CC/C=C\C=C/C(C)C
C 2.418 2.332 2.529
C 1.056 1.641 2.562
C 0.290 1.885 1.301
C -0.129 0.972 0.408
C 0.065 -0.467 0.507
C -0.348 -1.380 -0.386
C -1.087 -1.146 -1.669
C -2.399 -1.929 -1.670
C -0.216 -1.560 -2.855
H 2.306 3.404 2.369
H 3.030 1.937 1.720
H 2.955 2.187 3.467
H 1.189 0.576 2.741
H 0.481 2.031 3.405
H 0.076 2.927 1.085
H -0.658 1.338 -0.463
H 0.593 -0.833 1.379
H -0.126 -2.423 -0.177
H -1.322 -0.086 -1.769
H -2.203 -2.997 -1.556
H -2.934 -1.786 -2.609
H -3.045 -1.617 -0.852
H 0.050 -2.615 -2.781
H 0.706 -0.981 -2.886
H -0.749 -1.412 -3.796